Vibrations of C#C[C@@]12CCCN[C@@H]1Cc1c(csc1NC(C)=O)[C@@H]2OCC, C17H22N2O2S, calculated (gas phase, harmonic):

Vibrational wavenumbers, cm⁻¹: 30, 34, 40, 50, 58, 63, 84, 94, 115, 128, 150, 180, 203, 217, 227, 250, 258, 267, 287, 305, 315, 337, 338, 375, 418, 442, 453, 457, 505, 519, 540, 547, 561, 574, 612, 636, 644, 648, 685, 704, 710, 730, 751, 776, 794, 826, 850, 868, 877, 892, 903, 919, 947, 1000, 1004, 1008, 1016, 1056, 1057, 1060, 1078, 1116, 1128, 1144, 1148, 1164, 1174, 1186, 1189, 1201, 1237, 1246, 1250, 1258, 1293, 1306, 1310, 1327, 1338, 1350, 1368, 1381, 1389, 1390, 1402, 1406, 1409, 1441, 1465, 1468, 1484, 1487, 1491, 1492, 1498, 1500, 1506, 1509, 1512, 1532, 1562, 1624, 1749, 2158, 2985, 2996, 3024, 3036, 3038, 3039, 3042, 3043, 3048, 3055, 3064, 3082, 3095, 3108, 3129, 3132, 3133, 3161, 3249, 3457, 3518, 3639
Zero-point energy: 964 kJ/mol
Entropy at 298.15 K (vibrations below 60 cm^-1 counted as 60): 647.9 J/(mol K)
Rotational constants (GHz): 0.406, 0.182, 0.136